Proton affinities (calculated, isolated molecules, 298.15 K, ±0.4 kcal/mol)

**BCCO**

ion formed: atom | proton affinity (kcal/mol)
BCC[OH2+]: O | 187.8

**BCCOC**

BCC[OH+]C: O | 195.2